Distorted molecules: calculated positions (Å), relaxed positions (Å), forces (meV/Å, ±9) and work on the way back, half of force times distance (meV); atoms in the order of the SMILES, hydrogens last

## CO[C@@H]1C=CCC[C@@H]1OC(C)=O

26
positions, relaxed positions, forces, work
C 1.314 1.763 -2.019 1.361 1.649 -1.958 4568 -4484 1798 418
O 1.489 0.535 -1.031 1.521 0.582 -1.041 657 1270 -2219 51
C 1.016 0.779 0.238 0.948 0.847 0.223 -3389 3483 -1855 248
C 1.703 -0.072 1.168 1.645 -0.018 1.230 -3372 -1542 3891 177
C 1.108 -0.600 2.288 1.026 -0.593 2.261 -5168 3999 -5608 302
C -0.631 -0.483 2.429 -0.445 -0.452 2.521 6389 -796 4985 811
C -1.104 0.620 1.673 -1.070 0.653 1.673 287 4489 -2995 79
C -0.700 0.680 0.181 -0.562 0.609 0.244 18436 -20554 20688 2653
O -0.856 -0.806 -0.332 -0.825 -0.708 -0.265 865 2549 4818 300
C -1.172 -0.872 -1.527 -1.161 -0.810 -1.565 -735 -1406 -6166 70
C -1.219 -2.272 -2.098 -1.213 -2.251 -1.976 2665 -1058 3171 190
O -1.426 0.021 -2.310 -1.398 0.127 -2.283 -113 1426 413 80
H 0.357 1.738 -2.217 0.312 1.826 -2.194 -5153 907 -526 150
H 1.771 2.527 -1.428 1.811 2.564 -1.562 136 932 -610 61
H 1.753 1.347 -2.963 1.880 1.360 -2.867 458 969 1108 89
H 1.222 1.879 0.541 1.112 1.906 0.473 -345 -1220 -401 16
H 2.703 -0.163 1.039 2.707 -0.156 1.071 2942 -347 -574 -5
H 1.505 -1.238 2.899 1.598 -1.214 2.940 2612 -3320 3557 155
H -0.676 -0.120 3.578 -0.617 -0.250 3.579 -323 -1356 -2326 77
H -0.899 -1.541 2.335 -0.932 -1.406 2.306 -782 732 -369 68
H -0.755 1.734 2.036 -0.808 1.629 2.087 -677 -2844 -279 160
H -2.137 0.623 1.710 -2.157 0.577 1.680 -2358 341 148 14
H -1.097 1.120 -0.311 -1.076 1.332 -0.386 -14841 17395 -18748 2391
H -0.254 -2.826 -1.723 -0.235 -2.700 -1.822 -1120 1182 -1435 135
H -1.821 -2.781 -1.368 -1.927 -2.786 -1.353 -1407 -663 -479 73
H -1.419 -2.340 -3.150 -1.499 -2.321 -3.019 -229 -78 13 9

Sum of the work: 8770 meV. Energy above the relaxed shape: 7740 meV

## COC(=O)CC#COC(F)(F)F

17
positions, relaxed positions, forces, work
C 0.983 -3.643 -0.588 0.992 -3.598 -0.544 1558 947 2447 82
O 0.147 -2.775 0.212 0.168 -2.727 0.240 -43 636 -424 9
C 0.093 -1.496 -0.274 0.108 -1.467 -0.215 -2807 -1547 5087 107
O 0.704 -1.075 -1.139 0.680 -1.072 -1.192 3069 1616 -4678 90
C -0.816 -0.648 0.609 -0.787 -0.646 0.693 3457 682 2580 159
C -0.866 0.774 0.303 -0.880 0.753 0.302 -14 -6000 1175 63
C -0.923 1.879 -0.009 -0.943 1.905 -0.020 -437 6501 -1976 100
O -1.081 3.139 -0.460 -1.069 3.161 -0.411 277 -16 963 25
C -0.177 4.038 0.067 -0.139 4.026 0.108 192 4 2251 50
F 1.044 3.649 -0.157 1.091 3.680 -0.233 938 202 -1502 82
F -0.450 5.250 -0.409 -0.413 5.212 -0.384 253 -1288 248 32
F -0.145 4.096 1.457 -0.205 4.073 1.429 -1472 181 -1518 63
H 2.040 -3.247 -0.598 2.012 -3.224 -0.574 -1166 -395 -182 10
H 0.967 -4.574 -0.031 0.950 -4.561 -0.049 -61 -179 -397 3
H 0.568 -3.669 -1.535 0.608 -3.668 -1.558 -460 -466 -1883 12
H -1.694 -1.115 0.780 -1.773 -1.110 0.698 -3354 -1189 -293 142
H -0.450 -0.768 1.717 -0.404 -0.737 1.710 72 311 -1898 13

Sum of the work: 1041 meV. Energy above the relaxed shape: 1062 meV

## [SiH3]NC(=S)NCc1ccccc1

24
positions, relaxed positions, forces, work
Si 2.995 -1.946 -0.532 2.872 -1.947 -0.406 -5394 118 5494 678
N 1.727 -0.635 -0.615 1.727 -0.635 -0.615 1213 -397 -288 0
C 2.135 0.655 -0.523 2.135 0.655 -0.523 -311 -251 -88 0
S 3.735 1.011 -0.207 3.735 1.011 -0.207 142 -48 -61 0
N 1.208 1.622 -0.698 1.208 1.622 -0.698 46 60 56 0
C -0.141 1.404 -1.178 -0.141 1.404 -1.178 -5 3 17 0
C -1.049 0.719 -0.180 -1.049 0.719 -0.180 28 21 -7 0
C -1.999 -0.197 -0.623 -1.999 -0.197 -0.623 -5 1 -3 0
C -2.864 -0.810 0.279 -2.864 -0.810 0.279 5 2 -9 0
C -2.779 -0.512 1.633 -2.779 -0.512 1.633 -5 -14 -9 0
C -1.825 0.397 2.081 -1.825 0.397 2.081 10 9 35 0
C -0.962 1.009 1.181 -0.962 1.009 1.181 -19 -14 -16 0
H 3.455 -1.980 0.940 3.455 -1.980 0.940 53 -1 -1245 0
H 1.998 -3.127 -0.584 1.998 -3.127 -0.584 853 573 -346 0
H 3.901 -1.941 -1.453 3.901 -1.941 -1.453 3357 67 -3525 0
H 0.736 -0.817 -0.685 0.736 -0.817 -0.685 51 -136 -17 0
H 1.582 2.554 -0.685 1.582 2.554 -0.685 -22 21 13 0
H -0.545 2.386 -1.422 -0.545 2.386 -1.422 -3 3 -4 0
H -0.124 0.828 -2.107 -0.124 0.828 -2.107 8 -11 2 0
H -2.062 -0.435 -1.678 -2.062 -0.435 -1.678 0 0 2 0
H -3.594 -1.523 -0.076 -3.594 -1.523 -0.076 -9 -4 2 0
H -3.445 -0.990 2.336 -3.445 -0.990 2.336 -6 -3 9 0
H -1.750 0.626 3.135 -1.750 0.626 3.135 -1 -5 -10 0
H -0.210 1.701 1.533 -0.210 1.701 1.533 12 3 -1 0

Sum of the work: 678 meV. Energy above the relaxed shape: 618 meV

## N#CC[C@@](N)(O)CC(F)(F)F

18
positions, relaxed positions, forces, work
N 0.692 -1.707 2.766 0.675 -1.724 2.781 -991 -1148 2140 34
C 1.094 -1.205 1.831 1.119 -1.211 1.845 944 789 -1647 -2
C 1.559 -0.562 0.627 1.583 -0.547 0.631 1392 1234 99 26
C 0.402 -0.226 -0.295 0.408 -0.241 -0.319 572 -215 -968 15
N 0.993 0.290 -1.526 0.985 0.288 -1.519 -1524 849 -196 5
O -0.302 -1.399 -0.594 -0.284 -1.442 -0.619 -413 -890 -468 21
C -0.503 0.771 0.382 -0.506 0.800 0.338 -413 2009 -2066 75
C -1.860 1.004 -0.343 -1.847 1.011 -0.319 1491 1098 1925 37
F -1.777 1.225 -1.639 -1.755 1.213 -1.642 75 76 -570 1
F -2.425 2.124 0.217 -2.442 2.093 0.200 121 -846 -487 16
F -2.649 -0.009 -0.133 -2.676 -0.018 -0.132 -1236 -761 5 20
H 2.091 0.394 0.906 2.106 0.371 0.890 -468 -1000 -271 10
H 2.285 -1.204 0.108 2.280 -1.206 0.113 -306 143 159 1
H 0.240 0.555 -2.200 0.257 0.546 -2.171 913 -328 930 23
H 1.557 -0.393 -2.002 1.542 -0.430 -1.964 84 -393 189 10
H -0.764 -1.772 0.166 -0.732 -1.772 0.167 139 224 35 2
H -0.023 1.771 0.379 0.008 1.758 0.351 -98 -647 253 -1
H -0.728 0.463 1.370 -0.720 0.512 1.368 -282 -193 938 -7

Sum of the work: 287 meV. Energy above the relaxed shape: 289 meV